## Ladder of single atoms of Al and O, Al8O8, computed

Start (Å):
Al (-0.06, 1.60, -0.00); Al (-0.02, 3.02, 0.07); Al (0.04, 4.57, -0.08); Al (0.06, 6.06, 0.04); Al (0.03, 7.59, 0.04); Al (0.06, 9.16, -0.06); O (3.20, 0.05, 0.03); O (3.15, 1.49, 0.03); O (3.21, 3.13, -0.01); O (3.26, 4.58, -0.03); O (3.16, 6.14, -0.12); O (3.19, 7.53, -0.05); O (3.19, 9.25, 0.03); Al (1.58, 1.72, -0.08); O (1.53, 4.81, 0.10); Al (1.52, 7.82, 0.09)

Relaxed: Al8O6 and O2
Energy released: 8980 kJ/mol, ±2%

Relaxed positions (Å):
Al 0.38 0.50 -1.14
Al 0.25 0.60 1.37
Al 0.59 2.81 0.03
Al 0.02 6.10 -0.08
Al -1.67 8.05 -0.12
Al 3.13 11.28 -0.20
O 4.15 -0.25 0.36
O 4.28 1.38 0.26
O 3.72 4.16 -0.03
O 3.79 5.36 -0.05
O 1.31 7.20 -0.90
O 1.32 7.24 0.67
O 1.92 10.10 -0.19
Al 2.72 0.68 0.23
O 0.39 4.46 -0.04
Al 0.79 8.85 -0.16

Heated to 2200 K, 1.5 ps at each temperature: Al6O7 and Al2O


## Table of single atoms of Br and K, K14Br8

Start (Å):
K (-5.84, -4.04, 0.13); K (-3.06, -4.02, 0.02); K (-0.21, -4.02, -0.03); Br (2.48, -3.92, -0.01); K (5.39, -3.90, -0.04); K (5.97, -1.67, -0.08); K (6.10, 1.21, -0.01); Br (5.97, 3.99, 0.00); K (3.15, 4.02, -0.00); K (0.25, 3.92, -0.00); Br (-2.66, 3.94, -0.02); Br (-5.23, 3.97, 0.02); K (-5.95, 1.84, -0.06); Br (-5.88, -1.08, 0.05); Br (-5.96, -3.94, -2.93); K (-5.98, -4.08, -6.02); K (-5.84, 3.94, -3.03); Br (-5.89, 3.99, -5.81); K (5.92, -3.96, -2.99); K (5.87, -3.94, -5.89); K (5.98, 3.90, -3.02); Br (5.92, 3.89, -5.97)

Relaxed: K14Br8
Energy released: 451 kcal/mol, ±2%

Heated to 2200 K, 1.5 ps at each temperature: K11Br8, K2 and K